Conformers of COc1ccc([C@H](Br)Cc2ccc(F)cc2)cc1, computed (isolated molecules, atoms numbered as in the SMILES, hydrogens last, machine-learned potential, ±0.1 kcal/mol)

| conformer | shape | relative energy (kcal/mol) |
| --- | --- | --- |
| 1 | C1-O2-C3-C4 2°; C5-C6-C7-Br8 -123°; C6-C7-C9-C10 -64°; C7-C9-C10-C11 -89° | 0.00 |
| 2 | C1-O2-C3-C4 -179°; C5-C6-C7-Br8 -127°; C6-C7-C9-C10 -63°; C7-C9-C10-C11 -86° | 0.28 |
| 3 | C1-O2-C3-C4 -179°; C5-C6-C7-Br8 67°; C6-C7-C9-C10 -173°; C7-C9-C10-C11 -103° | 1.18 |
| 4 | C1-O2-C3-C4 -1°; C5-C6-C7-Br8 46°; C6-C7-C9-C10 57°; C7-C9-C10-C11 -89° | 1.21 |
| 5 | C1-O2-C3-C4 -179°; C5-C6-C7-Br8 49°; C6-C7-C9-C10 56°; C7-C9-C10-C11 -89° | 1.29 |